Enthalpies of homolysis of CC#CCC(O)CO (calculated, isolated molecules, 298.15 K, ±1.9 kJ/mol)

{"bond": "C-C", "radicals_formed": "[C]#CC + [CH2]C(O)CO", "enthalpy_of_homolysis_kj_per_mol": 527}
{"bond": "C-C", "radicals_formed": "methyl radical ([CH3]) + [C]#CCC(O)CO", "enthalpy_of_homolysis_kj_per_mol": 526}
{"bond": "O-H", "radicals_formed": "CC#CCC([O])CO + hydrogen atom ([H])", "enthalpy_of_homolysis_kj_per_mol": 450}
{"bond": "O-H", "radicals_formed": "CC#CCC(O)C[O] + hydrogen atom ([H])", "enthalpy_of_homolysis_kj_per_mol": 447}
{"bond": "C-O", "radicals_formed": "CC#CC[CH]CO + hydroxyl radical ([OH])", "enthalpy_of_homolysis_kj_per_mol": 415}
{"bond": "C-O", "radicals_formed": "[CH2]C(O)CC#CC + hydroxyl radical ([OH])", "enthalpy_of_homolysis_kj_per_mol": 405}
{"bond": "C-H", "radicals_formed": "CC#CCC(O)[CH]O + hydrogen atom ([H])", "enthalpy_of_homolysis_kj_per_mol": 404}
{"bond": "C-H", "radicals_formed": "CC#CC[C](O)CO + hydrogen atom ([H])", "enthalpy_of_homolysis_kj_per_mol": 400}
{"bond": "C-H", "radicals_formed": "[CH2]C#CCC(O)CO + hydrogen atom ([H])", "enthalpy_of_homolysis_kj_per_mol": 383}
{"bond": "C-H", "radicals_formed": "CC#C[CH]C(O)CO + hydrogen atom ([H])", "enthalpy_of_homolysis_kj_per_mol": 378}
{"bond": "C-C", "radicals_formed": "CC#CC[CH]O + [CH2]O", "enthalpy_of_homolysis_kj_per_mol": 361}
{"bond": "C-C", "radicals_formed": "[CH2]C#CC + O[CH]CO", "enthalpy_of_homolysis_kj_per_mol": 319}